Relaxed molecules, calculated positions (Å). Atoms in the order of the SMILES, hydrogens last

**O=C=C(O)CCl**

Positions:
O1 2.168 -0.347 1.656
C2 1.237 -0.382 0.959
C3 0.136 -0.416 0.223
O4 -0.282 -1.626 -0.299
C5 -0.630 0.808 -0.068
Cl6 -0.531 1.218 -1.829
H7 -0.159 -1.588 -1.253
H8 -1.687 0.666 0.134
H9 -0.252 1.667 0.479

**C/N=C(/CF)C[C@H]1CO1**

Positions:
C1 -1.377 0.087 -1.773
N2 -0.623 -0.995 -1.169
C3 0.402 -0.752 -0.456
C4 1.078 -1.938 0.173
F5 2.442 -1.904 -0.110
C6 1.003 0.598 -0.136
C7 0.382 1.253 1.074
C8 -0.982 0.988 1.528
O9 0.143 0.411 2.203
H10 -2.426 -0.040 -1.509
H11 -1.307 -0.012 -2.855
H12 -1.065 1.093 -1.487
H13 0.662 -2.855 -0.231
H14 0.969 -1.900 1.257
H15 2.067 0.460 0.057
H16 0.918 1.272 -0.986
H17 0.815 2.212 1.337
H18 -1.594 0.276 0.991
H19 -1.509 1.746 2.092